## Geometry, computed (gas phase, Å, at the energy minimum)

### CC(C)[C@H]1C=C1c1ccc(C(F)(F)F)cc1, C13H13F3

Rotational constants (GHz): 1.306, 0.220, 0.206

29
CC(C)[C@H]1C=C1c1ccc(C(F)(F)F)cc1
C -1.15 -2.75 0.86
C -2.23 -2.12 -0.00
C -1.95 -2.35 -1.48
C -2.39 -0.63 0.27
C -2.17 -0.03 1.63
C -1.25 0.23 0.75
C 0.00 0.86 0.40
C 0.73 1.58 1.37
C 1.93 2.17 1.04
C 2.42 2.06 -0.26
C 3.71 2.74 -0.63
F 4.34 2.11 -1.63
F 3.51 4.00 -1.03
F 4.56 2.79 0.40
C 1.71 1.36 -1.23
C 0.50 0.76 -0.89
H -0.18 -2.30 0.66
H -1.36 -2.63 1.92
H -1.08 -3.82 0.65
H -3.19 -2.59 0.24
H -1.95 -3.42 -1.72
H -2.70 -1.87 -2.11
H -0.97 -1.95 -1.75
H -3.13 -0.16 -0.37
H -2.56 0.07 2.63
H 0.34 1.65 2.37
H 2.49 2.72 1.78
H 2.10 1.28 -2.23
H -0.06 0.22 -1.64

### CC(C)[C@H]1C=C1c1ccco1, C10H12O

Rotational constants (GHz): 2.230, 0.674, 0.595

23
CC(C)[C@H]1C=C1c1ccco1
C 2.08 0.16 -1.11
C 0.80 0.48 -1.86
C 0.35 1.91 -1.59
C -0.33 -0.48 -1.52
C -0.09 -1.90 -1.07
C -0.49 -1.07 -0.14
C -0.85 -0.78 1.20
C -1.29 0.36 1.79
C -1.52 0.04 3.16
C -1.21 -1.27 3.30
O -0.79 -1.79 2.12
H 1.93 0.24 -0.03
H 2.87 0.85 -1.39
H 2.42 -0.85 -1.31
H 0.99 0.38 -2.93
H 1.11 2.63 -1.93
H 0.20 2.07 -0.52
H -0.58 2.14 -2.11
H -1.25 -0.27 -2.07
H 0.19 -2.89 -1.36
H -1.43 1.31 1.30
H -1.88 0.69 3.94
H -1.21 -1.95 4.13

### CC1=C[C@H]1Br, C4H5Br

Rotational constants (GHz): 8.003, 1.686, 1.483

10
CC1=C[C@H]1Br
C -0.32 1.48 -0.04
C 0.15 0.10 0.17
C 0.60 -0.87 0.91
C 0.29 -1.21 -0.48
Br -1.34 -2.25 -0.89
H -0.23 2.06 0.87
H 0.26 1.96 -0.83
H -1.36 1.45 -0.35
H 0.92 -1.25 1.87
H 1.02 -1.46 -1.23